Vibrations (computed, isolated molecules, harmonic)

CN(CO)c1ccsc1CCc1ncno1, C10H13N3O2S

Frequencies (harmonic, cm-1): 33, 67, 95, 100, 107, 116, 135, 139, 245, 256, 262, 286, 337, 359, 376, 385, 444, 450, 518, 556, 585, 647, 661, 668, 684, 708, 743, 752, 847, 877, 890, 907, 921, 938, 944, 973, 1005, 1027, 1036, 1059, 1093, 1105, 1149, 1156, 1178, 1190, 1205, 1234, 1256, 1267, 1280, 1322, 1339, 1368, 1396, 1402, 1434, 1444, 1464, 1471, 1481, 1491, 1500, 1520, 1527, 1537, 1597, 1622, 2976, 3008, 3057, 3070, 3076, 3098, 3104, 3130, 3144, 3227, 3256, 3271, 3725
Zero-point energy: 144.8 kcal/mol
Entropy at 298.15 K (vibrations below 60 cm^-1 counted as 60): 506.9 J/(mol K)
Rotational constants (GHz): 0.730, 0.422, 0.363

C[C@H]1CC[C@@H](CN)Cc2ccnnc21, C11H17N3

Frequencies (harmonic, cm-1): 62, 84, 115, 127, 178, 201, 221, 241, 274, 296, 310, 330, 336, 409, 438, 467, 478, 552, 595, 632, 644, 725, 803, 829, 839, 846, 862, 884, 916, 934, 958, 989, 996, 1014, 1027, 1061, 1072, 1093, 1108, 1136, 1140, 1164, 1171, 1188, 1203, 1233, 1258, 1279, 1296, 1315, 1325, 1344, 1356, 1364, 1391, 1398, 1411, 1413, 1424, 1426, 1471, 1485, 1490, 1498, 1509, 1515, 1518, 1596, 1625, 1660, 2988, 2991, 3016, 3021, 3034, 3042, 3053, 3060, 3065, 3068, 3097, 3114, 3127, 3179, 3196, 3506, 3592
Zero-point energy: 171.1 kcal/mol
Entropy at 298.15 K (vibrations below 60 cm^-1 counted as 60): 463.7 J/(mol K)
Rotational constants (GHz): 1.001, 0.553, 0.398